Electron affinities of radicals (computed, gas phase, 298.15 K, ±0.6 kcal/mol)

| radical | anion | electron affinity (kcal/mol) |
| --- | --- | --- |
| CC(C)c1ccc2c(c1)[N]C(C#N)=N2 | CC(C)c1ccc2nc(C#N)[n-]c2c1 | 87.0 |